# Dissociation curves (calculated, gas phase, molecules kept rigid in the shapes that they have in contact, zero with the same shapes far apart, from a machine-learned potential, ±0.004 eV)

## C[Si](C)(C)CN and CBr (bromomethane), Si···Br

| distance (Å) | energy (eV) |
| --- | --- |
| 4.24 | -0.122 |
| 4.44 | -0.188 |
| 4.64 | -0.203 |
| 4.84 | -0.193 |
| 5.04 | -0.172 |
| 5.34 | -0.135 |
| 5.64 | -0.102 |
| 6.14 | -0.063 |
| 6.64 | -0.039 |
| 7.64 | -0.017 |
| 8.64 | -0.009 |
| 10.64 | -0.003 |

## C[C@@H]1COC1=O and CCl (chloromethane), C···Cl

| distance (Å) | energy (eV) |
| --- | --- |
| 3.17 | -0.136 |
| 3.37 | -0.208 |
| 3.57 | -0.225 |
| 3.77 | -0.215 |
| 3.97 | -0.194 |
| 4.27 | -0.157 |
| 4.57 | -0.124 |
| 5.07 | -0.083 |
| 5.57 | -0.056 |
| 6.57 | -0.029 |
| 7.57 | -0.017 |
| 9.57 | -0.007 |

## F[C@@H]1C=CC1 and COC (dimethyl ether), C···O

| distance (Å) | energy (eV) |
| --- | --- |
| 2.86 | -0.048 |
| 3.06 | -0.103 |
| 3.26 | -0.116 |
| 3.46 | -0.109 |
| 3.66 | -0.095 |
| 3.96 | -0.073 |
| 4.26 | -0.055 |
| 4.76 | -0.035 |
| 5.26 | -0.023 |
| 6.26 | -0.011 |
| 7.26 | -0.006 |
| 9.26 | -0.003 |